**Enthalpies of isomers, computed (isolated molecules, 298.15 K)**

C6H15N5O4S2 (±0.3 kcal/mol):

| isomer | enthalpy above the lowest of these (kcal/mol) |
| --- | --- |
| NCN(N)[C@]1(C(N)=O)CO[C@@](S)(S(N)(=O)=O)C1 | 0.0 |
| NCN(N)[C@]1(C(N)=O)CO[C@](S)(S(N)(=O)=O)C1 | 1.3 |

C8H17NO3 (±0.2 kcal/mol):

| isomer | enthalpy above the lowest of these (kcal/mol) |
| --- | --- |
| OCC[C@H]1C[C@@H](CCO)OCN1 | 0.0 |
| OCC[C@H]1C[C@H](CCO)OCN1 | 6.7 |

C3H5NO2 (±0.3 kcal/mol):

| isomer | enthalpy above the lowest of these (kcal/mol) |
| --- | --- |
| N#CCC(O)O | 0.0 |
| C/C=C/[N+](=O)[O-] | 68.8 |

C6H11ClO3 (±0.5 kcal/mol):

| isomer | enthalpy above the lowest of these (kcal/mol) |
| --- | --- |
| O=C(O)C[C@H](Cl)CCCO | 0.0 |
| CC(C)COC(=O)OCCl | 6.5 |
| COC(=O)CC[C@H](Cl)CO | 7.4 |
| CC(=O)O[C@H](Cl)CCCO | 8.0 |
| COC[C@H](O)C(=O)CCCl | 29.5 |

C8H11NO2 (±0.5 kcal/mol):

| isomer | enthalpy above the lowest of these (kcal/mol) |
| --- | --- |
| N#CC[C@H](C(=O)O)C1CCC1 | 0.0 |
| C=C[C@H](CCC#N)OC(C)=O | 0.7 |
| COc1cccnc1CCO | 5.0 |
| C#C[C@H]1CCN(CO)C(=O)C1 | 22.2 |
| O=C[C@H]1C(=O)N[C@@H]1C1CCC1 | 22.5 |
| C=C(COC)CO/C=C/C#N | 45.6 |
| C[C@H](OO)c1ccc(N)cc1 | 47.0 |
| COC[C@H]1CN1c1ccco1 | 51.0 |

C7H14OSi (±0.19 kcal/mol):

| isomer | enthalpy above the lowest of these (kcal/mol) |
| --- | --- |
| C[Si](C)(C)/C=C/C=C\O | 0.0 |
| C[Si](C)(C)/C=C/C=C/O | 0.7 |
| C[Si](C)(C)/C=C\C=C\O | 1.3 |
| C[Si](C)(C)/C=C\C=C/O | 1.7 |

C5H9FO2S3 (±0.2 kcal/mol):

| isomer | enthalpy above the lowest of these (kcal/mol) |
| --- | --- |
| CS(=O)(=O)[C@]1(F)SCC[C@H]1S | 0.0 |
| CS(=O)(=O)[C@]1(F)SCC[C@@H]1S | 1.4 |

C8H16O3S (±0.2 kcal/mol):

| isomer | enthalpy above the lowest of these (kcal/mol) |
| --- | --- |
| CO[C@H]1CCCC[C@@H]1S(C)(=O)=O | 0.0 |
| CO[C@H]1CCCC[C@H]1S(C)(=O)=O | 0.4 |